Reaction energies, computed (isolated molecules, 298.15 K, ±2 kJ/mol)

| reaction | heat of reaction (kJ/mol) |
| --- | --- |
| CC(=O)NCC(C)(C)Cl + Cl -> CC(=O)NCC(C)C + ClCl | 146.2 |
| CC(=O)O + CC(C)CN -> CC(=O)NCC(C)C + O | -27.0 |
| CC(C)CNC(=O)CCl + Cl -> CC(=O)NCC(C)C + ClCl | 114.7 |
| CCC + CCNC(C)=O -> CC(=O)NCC(C)C + C | -20.2 |
| CC + CC(C)CNC=O -> CC(=O)NCC(C)C + C | -36.5 |
| O=CNCO + [H][H] -> OCNCO | -12.1 |
| OCNC(O)Cl + Cl -> OCNCO + ClCl | 134.1 |
| SC1OCCC(Cl)S1 + Cl -> SC1OCCCS1 + ClCl | 116.2 |
| SC1OC(Cl)CCS1 + Cl -> SC1OCCCS1 + ClCl | 132.1 |
| O=S1CCCOC1S + O -> SC1OCCCS1 + OO | 216.2 |
| CN=C(C=C(O)Br)CS + O -> O=C(C=C(O)Br)CS + CN | -38.4 |
| O=C(CS)CC(O)Br -> O=C(C=C(O)Br)CS + [H][H] | 88.1 |
| O=C(CS)CC(O)(Cl)Br -> O=C(C=C(O)Br)CS + Cl | 14.7 |
| OC(Br)=CC(O)(O)CS -> O=C(C=C(O)Br)CS + O | -26.5 |
| O=C(C=C(O)Br)C(S)Cl + Cl -> O=C(C=C(O)Br)CS + ClCl | 105.1 |
| OC(Br)=CC(O)CS -> O=C(C=C(O)Br)CS + [H][H] | 30.9 |
| O=C(CS)CC(O)(Br)Br -> O=C(C=C(O)Br)CS + Br | 18.2 |
| O=C(CS)C(O)C(O)Br -> O=C(C=C(O)Br)CS + O | 3.7 |